**Bond dissociation enthalpies (calculated, isolated molecules, 298.15 K, some bonds left out, from a machine-learned potential, ±1.9 kJ/mol)**

O=CC=CCc1ccccc1:

| bond | radicals formed | bond dissociation enthalpy (kJ/mol) |
| --- | --- | --- |
| C-H | O=CC=CCc1cc[c]cc1 + [H] (hydrogen atom) | 473 |
| C-H | O=CC=CCc1[c]cccc1 + [H] (hydrogen atom) | 472 |
| C-H | O=CC=CCc1c[c]ccc1 + [H] (hydrogen atom) | 472 |
| C-H | O=C[C]=CCc1ccccc1 + [H] (hydrogen atom) | 462 |
| C-H | O=CC=[C]Cc1ccccc1 + [H] (hydrogen atom) | 454 |
| C-C | [CH]=O (formyl radical) + [CH]=CCc1ccccc1 | 412 |
| C-C | [CH]=CC=O + [CH2]c1ccccc1 (benzyl radical) | 380 |
| C-H | O=[C]C=CCc1ccccc1 + [H] (hydrogen atom) | 378 |
| C-C | [CH2]C=CC=O + [c]1ccccc1 (phenyl radical) | 360 |
| C-H | O=CC=C[CH]c1ccccc1 + [H] (hydrogen atom) | 329 |

O=CC=CCl:

| bond | radicals formed | bond dissociation enthalpy (kJ/mol) |
| --- | --- | --- |
| C-H | O=C[C]=CCl + [H] (hydrogen atom) | 477 |
| C-H | O=CC=[C]Cl + [H] (hydrogen atom) | 454 |
| C-C | [CH]=O (formyl radical) + [CH]=CCl | 406 |
| C-Cl | [CH]=CC=O + [Cl] (chlorine atom) | 398 |
| C-H | O=[C]C=CCl + [H] (hydrogen atom) | 378 |

O=CC=CN[N+](=O)[O-]:

| bond | radicals formed | bond dissociation enthalpy (kJ/mol) |
| --- | --- | --- |
| C-H | O=C[C]=CN[N+](=O)[O-] + [H] (hydrogen atom) | 485 |
| C-H | O=CC=[C]N[N+](=O)[O-] + [H] (hydrogen atom) | 475 |
| C-N | [CH]=CC=O + [NH][N+](=O)[O-] | 456 |
| C-C | [CH]=O (formyl radical) + [CH]=CN[N+](=O)[O-] | 434 |
| N-H | O=CC=C[N][N+](=O)[O-] + [H] (hydrogen atom) | 396 |
| C-H | O=[C]C=CN[N+](=O)[O-] + [H] (hydrogen atom) | 389 |
| N-N | [NH]C=CC=O + O=[N+][O-] | 161 |

O=CC=CO:

| bond | radicals formed | bond dissociation enthalpy (kJ/mol) |
| --- | --- | --- |
| C-O | [CH]=CC=O + [OH] (hydroxyl radical) | 498 |
| C-H | O=C[C]=CO + [H] (hydrogen atom) | 490 |
| C-C | [CH]=O (formyl radical) + [CH]=CO | 448 |
| O-H | [O]C=CC=O + [H] (hydrogen atom) | 394 |
| C-H | O=[C]C=CO + [H] (hydrogen atom) | 390 |

O=CC=COS(=O)(=O)O:

| bond | radicals formed | bond dissociation enthalpy (kJ/mol) |
| --- | --- | --- |
| O-H | [O]S(=O)(=O)OC=CC=O + [H] (hydrogen atom) | 464 |
| C-H | O=C[C]=COS(=O)(=O)O + [H] (hydrogen atom) | 458 |
| C-H | O=CC=[C]OS(=O)(=O)O + [H] (hydrogen atom) | 449 |
| C-O | [CH]=CC=O + [O]S(=O)(=O)O | 421 |
| C-C | [CH]=O (formyl radical) + [CH]=COS(=O)(=O)O | 417 |
| O-S | O=CC=CO[S](=O)=O + [OH] (hydroxyl radical) | 390 |
| C-H | O=[C]C=COS(=O)(=O)O + [H] (hydrogen atom) | 380 |
| O-S | [O]C=CC=O + O=[S](=O)O | 248 |

O=CC=CO[N+](=O)[O-]:

| bond | radicals formed | bond dissociation enthalpy (kJ/mol) |
| --- | --- | --- |
| C-H | O=C[C]=CO[N+](=O)[O-] + [H] (hydrogen atom) | 485 |
| C-C | [CH]=O (formyl radical) + [CH]=CO[N+](=O)[O-] | 417 |
| C-O | [CH]=CC=O + [O][N+](=O)[O-] | 389 |
| C-H | O=[C]C=CO[N+](=O)[O-] + [H] (hydrogen atom) | 377 |
| N-O | [O]C=CC=O + O=[N+][O-] | 66 |